## Proton affinities (computed, gas phase, 298.15 K, machine-learned potential, ±2 kJ/mol)

### Clc1cc(C2CC2)n[nH]1

| ion formed | atom | proton affinity (kJ/mol) |
| --- | --- | --- |
| Clc1cc(C2CC2)[nH+][nH]1 | N | 907.1 |

### Clc1cc(Cl)[nH]n1

| ion formed | atom | proton affinity (kJ/mol) |
| --- | --- | --- |
| Clc1cc(Cl)[nH+][nH]1 | N | 855.7 |

### FC(F)(F)c1cc(-c2ccccc2)n[nH]1

| ion formed | atom | proton affinity (kJ/mol) |
| --- | --- | --- |
| FC(F)(F)c1cc(-c2ccccc2)[nH+][nH]1 | N | 880.2 |

### FC(F)(F)c1cc(Br)n[nH]1

| ion formed | atom | proton affinity (kJ/mol) |
| --- | --- | --- |
| FC(F)(F)c1cc(Br)[nH+][nH]1 | N | 838.5 |

### FC(F)(F)c1cc(C(F)(F)F)[nH]n1

| ion formed | atom | proton affinity (kJ/mol) |
| --- | --- | --- |
| FC(F)(F)c1cc(C(F)(F)F)[nH+][nH]1 | N | 809.8 |

### FC(F)(F)c1cc(C2CC2)[nH]n1

| ion formed | atom | proton affinity (kJ/mol) |
| --- | --- | --- |
| FC(F)(F)c1cc(C2CC2)[nH][nH+]1 | N | 878.0 |

### FC(F)(F)c1cc(Cc2ccccc2)n[nH]1

| ion formed | atom | proton affinity (kJ/mol) |
| --- | --- | --- |
| FC(F)(F)c1cc(Cc2ccccc2)[nH+][nH]1 | N | 896.1 |

### FC(F)(F)c1cc(Cl)n[nH]1

| ion formed | atom | proton affinity (kJ/mol) |
| --- | --- | --- |
| FC(F)(F)c1cc(Cl)[nH+][nH]1 | N | 833.4 |

### FC(F)(F)c1cc(S)[nH]n1

| ion formed | atom | proton affinity (kJ/mol) |
| --- | --- | --- |
| FC(F)(F)c1cc(S)[nH][nH+]1 | N | 848.4 |
| FC(F)(F)c1cc([SH2+])[nH]n1 | S | 703.2 |

### Fc1cc(Br)n[nH]1

| ion formed | atom | proton affinity (kJ/mol) |
| --- | --- | --- |
| Fc1cc(Br)[nH+][nH]1 | N | 856.0 |

### Fc1cc(C2CC2)n[nH]1

| ion formed | atom | proton affinity (kJ/mol) |
| --- | --- | --- |
| Fc1cc(C2CC2)[nH+][nH]1 | N | 905.3 |

### Fc1cc(Cl)[nH]n1

| ion formed | atom | proton affinity (kJ/mol) |
| --- | --- | --- |
| Fc1cc(Cl)[nH][nH+]1 | N | 841.6 |